## Geometry, calculated (gas phase, Å, at the energy minimum)

### N#Cc1ncc(C(=O)O)nn1, C5H2N4O2

Rotational constants (GHz): 4.033, 0.623, 0.540

13
N#Cc1ncc(C(=O)O)nn1
O 2.8542 -0.3690 -1.1564
N -3.5329 -0.2314 2.5844
H 0.6731 1.2349 -2.4362
H 1.6195 -1.2309 0.9801
C 0.6356 0.0436 -0.4654
N -0.4701 0.6833 -0.8130
O 1.5870 0.9097 -2.4751
C 0.7106 -0.7127 0.7085
C 1.8097 0.1683 -1.3940
N -1.5372 0.6087 -0.0279
N -0.3395 -0.8008 1.5034
C -2.5938 -0.1813 1.9123
C -1.4163 -0.1224 1.0792

### C[Si](C)(C)[C@H]1CC[C@H]([N+](=O)[O-])C1, C8H17NO2Si

Rotational constants (GHz): 1.435, 0.459, 0.436

29
C[Si](C)(C)[C@H]1CC[C@H]([N+](=O)[O-])C1
H -1.8169 -1.9160 -1.8858
C 0.5154 1.3128 2.2053
C 1.3100 -2.4121 -1.0203
H -1.9870 1.0988 -0.0534
Si 0.3422 -0.8409 -1.3088
O -3.0798 1.3957 2.4581
H -1.7345 -0.2855 -2.5502
C 1.4276 0.4213 -2.1632
H 1.6590 -2.8381 -1.9620
H 1.1613 2.1653 1.9964
H 0.5510 1.1211 3.2740
C -1.1567 -1.1926 -2.3665
H 0.6961 -3.1636 -0.5216
C -0.2131 -0.1696 0.3558
C -0.8870 1.6805 1.7487
H 0.8825 1.3412 -2.3800
H -0.4327 1.8940 -0.3122
H 2.1841 -2.2274 -0.3941
H 1.1008 -0.7887 1.9882
H 2.2993 0.6823 -1.5612
H -1.1474 2.7294 1.8514
N -1.9424 0.9582 2.5448
H -0.8662 -1.6004 -3.3360
C -0.9628 1.1678 0.3093
H 1.7921 0.0268 -3.1131
H -0.8870 -0.9121 0.7960
H 1.8767 0.2970 0.8506
O -1.6205 -0.0300 3.1879
C 0.9360 0.0848 1.3618

### C[Si](C)(C)[C@H]1CC[C@@H]([N+](=O)[O-])C1, C8H17NO2Si

Rotational constants (GHz): 1.547, 0.428, 0.411

29
C[Si](C)(C)[C@H]1CC[C@@H]([N+](=O)[O-])C1
H 2.0748 1.6780 -1.8845
O -2.4308 -3.6273 1.2011
C -1.1324 -1.8359 -1.5077
O -0.3400 -3.4413 0.6595
C 2.1746 0.3979 1.1203
C -0.4579 0.2072 -0.4391
C -1.8086 -1.8150 -0.1304
H 0.7399 3.2648 1.8558
H 2.3424 3.0473 -0.8092
C 0.0610 -0.8873 -1.3806
H -0.4087 2.0057 2.2984
H 0.3905 -0.5032 -2.3452
C -1.2117 -0.6061 0.6255
H -1.1887 0.8103 -0.9933
H -1.8414 -1.4380 -2.2343
H -0.8640 -2.8449 -1.8133
C 0.0232 2.5466 1.4549
H -2.8913 -1.7906 -0.1819
C 1.5909 2.3421 -1.1668
H -1.9805 -0.0356 1.1422
H 1.7685 -0.2206 1.9219
H 0.8973 -1.4156 -0.9191
Si 0.8442 1.3785 0.2490
N -1.5045 -3.0695 0.6329
H 2.7051 -0.2589 0.4302
H -0.7780 3.1105 0.9743
H 2.9091 1.0711 1.5654
H 0.8284 2.9119 -1.7001
H -0.5116 -0.9820 1.3740

### COC1=CCC[C@H]1S, C6H10OS

Rotational constants (GHz): 2.281, 1.488, 1.021

18
COC1=CCC[C@H]1S
O -0.0452 -1.1665 1.3476
H 1.9160 -0.8753 1.9377
C 0.2546 1.5577 -1.0835
H -2.0031 -0.8257 -0.4243
C 0.9117 -0.9163 2.3621
S -0.3492 -1.7960 -1.8716
H 0.6954 0.0258 2.8687
H 1.0451 1.3979 -1.8207
H -0.1453 -2.7119 -0.9178
H -1.9017 1.4109 -1.1295
H 0.1097 2.6340 -0.9945
C -0.0900 -0.2315 0.3765
H 1.3751 1.2655 0.8888
C 0.6085 0.9009 0.2234
H -1.1540 0.7311 -2.5722
C -1.0465 0.8428 -1.4946
H 0.8392 -1.7384 3.0657
C -1.0204 -0.5050 -0.7618

### FC1=CCC[C@H]1Br, C5H6BrF

Rotational constants (GHz): 2.692, 1.351, 1.022

13
FC1=CCC[C@H]1Br
C -0.6359 1.0778 -0.2879
F -0.7050 -2.2059 1.2250
C -0.4602 -1.0582 0.5958
H 1.5269 1.1378 -0.7641
H 1.4054 -1.6041 -0.3743
C 0.6849 0.4522 -0.7788
H -1.2148 1.4896 -1.1127
H 0.5515 0.0924 -1.7999
H -0.4567 1.8887 0.4215
C -1.3264 -0.0699 0.3929
Br 2.0726 -0.3596 1.6497
C 0.9103 -0.7696 0.1092
H -2.3527 -0.0713 0.7236

### CC(=O)OC[C@H](Br)C(=O)O, C5H7BrO4

Rotational constants (GHz): 1.484, 0.548, 0.457

17
CC(=O)OC[C@H](Br)C(=O)O
H -0.7066 -0.8119 1.5273
H -1.6476 -0.1392 -1.3066
H 2.7291 -0.0097 -1.8603
C 1.3683 -0.8462 -0.4545
C -1.3424 -0.2950 0.8183
H -1.8406 2.8384 0.4619
O -1.9305 1.9154 0.1941
C -0.9713 -0.6280 -0.6135
O -0.6935 1.6565 2.0490
O 1.2259 -1.8853 0.1328
C -1.2771 1.1848 1.1117
O 0.3285 -0.0990 -0.8993
C 2.6723 -0.1929 -0.7899
H 3.4875 -0.8311 -0.4704
H 2.7309 0.7693 -0.2850
H -0.9819 -1.7050 -0.7560
Br -3.1512 -0.9212 1.1405